# Computed reaction enthalpies from bond strengths (gas phase, 298.15 K, bond dissociation enthalpies in kJ/mol, machine-learned potential, ±3 kJ/mol)

CC(=O)CCOC(=O)C=Cc1ccc(C#N)cc1 + C (methane) → COC(=O)C=Cc1ccc(C#N)cc1 + CCC(C)=O (2-butanone): ΔH 19.6 kJ/mol
  broken: O-C in CC(=O)CCOC(=O)C=Cc1ccc(C#N)cc1 377.7, C-H in C (methane) 438.0
  formed: O-C in COC(=O)C=Cc1ccc(C#N)cc1 370.7, C-H in CCC(C)=O (2-butanone) 425.4